# Calculated bonds broken and formed (gas phase, 298.15 K, bond dissociation enthalpies in kJ/mol, ±2 kJ/mol)

C=C(C)CC(O)=NC + C -> CO + C=C(C)CC=NC; broken O-C in C=C(C)CC(O)=NC 440.4, C-H in C 438.0; formed O-C in CO 384.1, C-H in C=C(C)CC=NC 406.3; ΔH 878.4 - 790.4 = 88.0 kJ/mol

C=CCC(=NC)C(=C)C + ClCl -> C=CCC(Cl)=NC + C=C(C)Cl; broken C-C in C=CCC(=NC)C(=C)C 409.8, Cl-Cl in ClCl 242.0; formed C-Cl in C=CCC(Cl)=NC 366.8, C-Cl in C=C(C)Cl 393.3; ΔH 651.8 - 760.1 = -108.3 kJ/mol